Computed conformers (isolated molecules, atoms numbered as in the SMILES, hydrogens last, ±0.1 kcal/mol)

**Cc1ccnc(OC(=O)[C@@H]2CCC[C@@]3(Br)CNC[C@@H]23)c1C**

conformer	shape	energy above the lowest (kcal/mol)
1	N5-C6-O7-C8 -104°; C6-O7-C8-O9 -4°; O7-C8-C10-C11 -77°; C8 on C10 equatorial; Br15 on C14 equatorial; C16 on C14 axial; C18 on C19 equatorial	0.00
2	N5-C6-O7-C8 104°; C6-O7-C8-O9 1°; O7-C8-C10-C11 55°; C8 on C10 equatorial; Br15 on C14 equatorial; C16 on C14 axial; C18 on C19 equatorial	0.81
3	N5-C6-O7-C8 103°; C6-O7-C8-O9 3°; O7-C8-C10-C11 54°; C8 on C10 equatorial; Br15 on C14 equatorial; C16 on C14 axial; C18 on C19 equatorial	1.77
4	N5-C6-O7-C8 106°; C6-O7-C8-O9 4°; O7-C8-C10-C11 -85°; C8 on C10 equatorial; Br15 on C14 equatorial; C16 on C14 axial; C18 on C19 equatorial	1.92
5	N5-C6-O7-C8 -97°; C6-O7-C8-O9 -16°; O7-C8-C10-C11 -178°; C8 on C10 axial; Br15 on C14 axial; C16 on C14 equatorial; C18 on C19 axial	2.29

**Cc1ccnc(OC(=O)[C@@H]2CCC[C@@]3(Br)CNC[C@H]23)c1C**

conformer	shape	energy above the lowest (kcal/mol)
1	N5-C6-O7-C8 -75°; C6-O7-C8-O9 -14°; O7-C8-C10-C11 -174°; C8 on C10 axial; Br15 on C14 axial; C16 on C14 equatorial; C18 on C19 equatorial	0.00
2	N5-C6-O7-C8 83°; C6-O7-C8-O9 14°; O7-C8-C10-C11 -5°; C8 on C10 axial; Br15 on C14 axial; C16 on C14 equatorial; C18 on C19 equatorial	0.99
3	N5-C6-O7-C8 -110°; C6-O7-C8-O9 -5°; O7-C8-C10-C11 -1°; C8 on C10 axial; Br15 on C14 axial; C16 on C14 equatorial; C18 on C19 equatorial	1.14
4	N5-C6-O7-C8 101°; C6-O7-C8-O9 9°; O7-C8-C10-C11 -165°	2.88
5	N5-C6-O7-C8 107°; C6-O7-C8-O9 8°; O7-C8-C10-C11 4°	3.53

**Cc1ccnc(OC(=O)[C@@H]2CCC[C@]3(Br)CNC[C@@H]23)c1C**

conformer	shape	energy above the lowest (kcal/mol)
1	N5-C6-O7-C8 -104°; C6-O7-C8-O9 -3°; O7-C8-C10-C11 -83°; C8 on C10 equatorial; Br15 on C14 axial; C16 on C14 equatorial; C18 on C19 equatorial	0.00
2	N5-C6-O7-C8 -102°; C6-O7-C8-O9 -7°; O7-C8-C10-C11 70°; C8 on C10 equatorial; Br15 on C14 axial; C16 on C14 equatorial; C18 on C19 equatorial	0.70
3	N5-C6-O7-C8 93°; C6-O7-C8-O9 9°; O7-C8-C10-C11 71°; C8 on C10 equatorial; Br15 on C14 axial; C16 on C14 equatorial; C18 on C19 equatorial	0.95
4	N5-C6-O7-C8 -101°; C6-O7-C8-O9 -4°; O7-C8-C10-C11 -74°; C8 on C10 equatorial; Br15 on C14 axial; C16 on C14 equatorial; C18 on C19 equatorial	1.62
5	N5-C6-O7-C8 100°; C6-O7-C8-O9 8°; O7-C8-C10-C11 -159°; C8 on C10 equatorial; Br15 on C14 axial; C16 on C14 equatorial; C18 on C19 equatorial	1.71